**Calculated conformers (gas phase, atoms numbered as in the SMILES, hydrogens last, from a machine-learned potential, ±0.004 eV)**

O=C(C[SiH3])NCc1ccc(C(F)(F)F)cc1

| conformer | shape | relative energy (eV) |
| --- | --- | --- |
| 1 | O1-C2-C3-Si4 83°; O1-C2-N5-C6 -10°; C2-N5-C6-C7 -88°; N5-C6-C7-C8 -105°; C9-C10-C11-F12 -105° | 0.000 |
| 2 | O1-C2-C3-Si4 73°; O1-C2-N5-C6 -8°; C2-N5-C6-C7 -90°; N5-C6-C7-C8 -106°; C9-C10-C11-F12 -6° | 0.002 |
| 3 | O1-C2-C3-Si4 -66°; O1-C2-N5-C6 6°; C2-N5-C6-C7 94°; N5-C6-C7-C8 -63°; C9-C10-C11-F12 -149° | 0.006 |
| 4 | O1-C2-C3-Si4 -65°; O1-C2-N5-C6 -4°; C2-N5-C6-C7 -91°; N5-C6-C7-C8 -108°; C9-C10-C11-F12 -139° | 0.009 |
| 5 | O1-C2-C3-Si4 47°; O1-C2-N5-C6 4°; C2-N5-C6-C7 88°; N5-C6-C7-C8 -75°; C9-C10-C11-F12 -12° | 0.016 |

O=C(C[SiH3])NCc1ccc(F)cc1

| conformer | shape | relative energy (eV) |
| --- | --- | --- |
| 1 | O1-C2-C3-Si4 86°; O1-C2-N5-C6 -12°; C2-N5-C6-C7 -86°; N5-C6-C7-C8 -102° | 0.000 |
| 2 | O1-C2-C3-Si4 69°; O1-C2-N5-C6 -8°; C2-N5-C6-C7 -88°; N5-C6-C7-C8 -104° | 0.002 |
| 3 | O1-C2-C3-Si4 68°; O1-C2-N5-C6 -8°; C2-N5-C6-C7 -93°; N5-C6-C7-C8 -110° | 0.003 |
| 4 | O1-C2-C3-Si4 -67°; O1-C2-N5-C6 -5°; C2-N5-C6-C7 -90°; N5-C6-C7-C8 -106° | 0.008 |

O=C(C[SiH3])NCc1ccc([N+](=O)[O-])cc1

| conformer | shape | relative energy (eV) |
| --- | --- | --- |
| 1 | O1-C2-C3-Si4 79°; O1-C2-N5-C6 -7°; C2-N5-C6-C7 -90°; N5-C6-C7-C8 -109°; C9-C10-N11-O12 -178° | 0.000 |
| 2 | O1-C2-C3-Si4 75°; O1-C2-N5-C6 -7°; C2-N5-C6-C7 -90°; N5-C6-C7-C8 -108°; C9-C10-N11-O12 -180° | 0.001 |
| 3 | O1-C2-C3-Si4 80°; O1-C2-N5-C6 -8°; C2-N5-C6-C7 -86°; N5-C6-C7-C8 -101°; C9-C10-N11-O12 -179° | 0.001 |
| 4 | O1-C2-C3-Si4 67°; O1-C2-N5-C6 -7°; C2-N5-C6-C7 -92°; N5-C6-C7-C8 -114°; C9-C10-N11-O12 0° | 0.004 |
| 5 | O1-C2-C3-Si4 -64°; O1-C2-N5-C6 -1°; C2-N5-C6-C7 -93°; N5-C6-C7-C8 -116°; C9-C10-N11-O12 178° | 0.009 |

O=C(Cc1ccc(C(F)(F)F)cc1)NCCCO

| conformer | shape | relative energy (eV) |
| --- | --- | --- |
| 1 | O1-C2-C3-C4 -178°; C2-C3-C4-C5 86°; C6-C7-C8-F9 -145°; O1-C2-N14-C15 1°; C2-N14-C15-C16 -93°; hydrogen bond O18-H···O1 1.92 Å | 0.000 |
| 2 | O1-C2-C3-C4 125°; C2-C3-C4-C5 109°; C6-C7-C8-F9 65°; O1-C2-N14-C15 -4°; C2-N14-C15-C16 -91°; hydrogen bond O18-H···O1 1.94 Å | 0.028 |
| 3 | O1-C2-C3-C4 145°; C2-C3-C4-C5 122°; C6-C7-C8-F9 60°; O1-C2-N14-C15 -5°; C2-N14-C15-C16 -94°; hydrogen bond O18-H···O1 1.93 Å | 0.084 |
| 4 | O1-C2-C3-C4 -96°; C2-C3-C4-C5 61°; C6-C7-C8-F9 119°; O1-C2-N14-C15 16°; C2-N14-C15-C16 86°; hydrogen bond N14-H···O18 2.24 Å | 0.117 |
| 5 | O1-C2-C3-C4 143°; C2-C3-C4-C5 99°; C6-C7-C8-F9 -118°; O1-C2-N14-C15 -8°; C2-N14-C15-C16 -81° | 0.143 |

O=C(Cc1ccc(C(F)(F)F)cc1)NCCCl

| conformer | shape | relative energy (eV) |
| --- | --- | --- |
| 1 | O1-C2-C3-C4 174°; C2-C3-C4-C5 -77°; C6-C7-C8-F9 -34°; O1-C2-N14-C15 -9°; C2-N14-C15-C16 -74° | 0.000 |
| 2 | O1-C2-C3-C4 175°; C2-C3-C4-C5 -83°; C6-C7-C8-F9 -21°; O1-C2-N14-C15 -7°; C2-N14-C15-C16 -78° | 0.001 |
| 3 | O1-C2-C3-C4 162°; C2-C3-C4-C5 -71°; C6-C7-C8-F9 -163°; O1-C2-N14-C15 -9°; C2-N14-C15-C16 -76° | 0.002 |
| 4 | O1-C2-C3-C4 -84°; C2-C3-C4-C5 -114°; C6-C7-C8-F9 2°; O1-C2-N14-C15 11°; C2-N14-C15-C16 79° | 0.027 |
| 5 | O1-C2-C3-C4 -83°; C2-C3-C4-C5 64°; C6-C7-C8-F9 -128°; O1-C2-N14-C15 12°; C2-N14-C15-C16 80° | 0.031 |

O=C(Cc1ccc(Cl)cc1)NCO

| conformer | shape | relative energy (eV) |
| --- | --- | --- |
| 1 | O1-C2-C3-C4 178°; C2-C3-C4-C5 -85°; O1-C2-N11-C12 -5°; C2-N11-C12-O13 -63°; N11-C12-O13-H23 68°; hydrogen bond O13-H···O1 2.28 Å | 0.000 |
| 2 | O1-C2-C3-C4 94°; C2-C3-C4-C5 115°; O1-C2-N11-C12 -8°; C2-N11-C12-O13 -63°; N11-C12-O13-H23 68° | 0.043 |
| 3 | O1-C2-C3-C4 -78°; C2-C3-C4-C5 -118°; O1-C2-N11-C12 6°; C2-N11-C12-O13 65°; N11-C12-O13-H23 -68° | 0.044 |
| 4 | O1-C2-C3-C4 -79°; C2-C3-C4-C5 -116°; O1-C2-N11-C12 -4°; C2-N11-C12-O13 -64°; N11-C12-O13-H23 68° | 0.047 |
| 5 | O1-C2-C3-C4 -105°; C2-C3-C4-C5 48°; O1-C2-N11-C12 166°; C2-N11-C12-O13 -89°; N11-C12-O13-H23 69° | 0.135 |